Reaction enthalpies from bond strengths (calculated, isolated molecules, 298.15 K, bond dissociation enthalpies in kJ/mol, from a machine-learned potential, ±2 kJ/mol):

COC(=S)CC#N + hydrogen sulfide (S) -> methanethiol (CS) + N#CCC(O)=S; broken C-O in COC(=S)CC#N 265.0, S-H in hydrogen sulfide (S) 380.5; formed C-S in methanethiol (CS) 311.1, O-H in N#CCC(O)=S 351.2; ΔH 645.5 - 662.3 = -16.8 kJ/mol

CC(=O)OC=CO[Si](C)(C)C + ammonia (N) -> C[Si](C)(C)N + CC(=O)OC=CO; broken Si-O in CC(=O)OC=CO[Si](C)(C)C 397.9, N-H in ammonia (N) 448.6; formed Si-N in C[Si](C)(C)N 458.6, O-H in CC(=O)OC=CO 341.8; ΔH 846.5 - 800.4 = 46.1 kJ/mol

NC(=O)CC(=O)OO + chloromethane (CCl) -> CC(=O)CC(=O)OO + NCl; broken C-N in NC(=O)CC(=O)OO 427.4, C-Cl in chloromethane (CCl) 349.7; formed C-C in CC(=O)CC(=O)OO 359.8, N-Cl in NCl 256.4; ΔH 777.1 - 616.2 = 160.9 kJ/mol

Oc1cc(S)ccc1F + hydrogen chloride (Cl) -> Fc1ccc(S)cc1Cl + water (O); broken C-O in Oc1cc(S)ccc1F 473.8, Cl-H in hydrogen chloride (Cl) 431.1; formed C-Cl in Fc1ccc(S)cc1Cl 403.2, O-H in water (O) 496.4; ΔH 904.9 - 899.6 = 5.3 kJ/mol